Bonds broken and formed (computed, isolated molecules, 298.15 K, bond dissociation enthalpies in kJ/mol, machine-learned potential, ±2 kJ/mol):

CC(=O)NCN=CCC(=O)O + CCl → CNC(C)=O + O=C(O)CC=NCCl: ΔH 20.1 kJ/mol
  broken: N-C in CC(=O)NCN=CCC(=O)O 364.4, C-Cl in CCl 349.7
  formed: N-C in CNC(C)=O 394.4, C-Cl in O=C(O)CC=NCCl 299.6

C=Cc1cccc(OCSC)c1 + O → CSCOO + C=Cc1ccccc1: ΔH 259.7 kJ/mol
  broken: O-C in C=Cc1cccc(OCSC)c1 417.5, O-H in O 496.4
  formed: O-O in CSCOO 183.3, C-H in C=Cc1ccccc1 470.9